**Conformers of C#CCCC(=O)N(C)COC (calculated, gas phase, atoms numbered as in the SMILES, hydrogens last, machine-learned potential, ±0.4 kJ/mol)**

conformer	shape	energy above the lowest (kJ/mol)
1	C2-C3-C4-C5 179°; C3-C4-C5-O6 -4°; C4-C5-N7-C8 3°; C5-N7-C9-O10 -107°; N7-C9-O10-C11 71°	0.00
2	C2-C3-C4-C5 180°; C3-C4-C5-O6 1°; C4-C5-N7-C8 -180°; C5-N7-C9-O10 112°; N7-C9-O10-C11 -69°	1.72
3	C2-C3-C4-C5 70°; C3-C4-C5-O6 23°; C4-C5-N7-C8 7°; C5-N7-C9-O10 -103°; N7-C9-O10-C11 69°	2.15
4	C2-C3-C4-C5 73°; C3-C4-C5-O6 18°; C4-C5-N7-C8 -4°; C5-N7-C9-O10 108°; N7-C9-O10-C11 -70°	3.61
5	C2-C3-C4-C5 -67°; C3-C4-C5-O6 -65°; C4-C5-N7-C8 -180°; C5-N7-C9-O10 78°; N7-C9-O10-C11 63°	4.28